**Deprotonation enthalpies (computed, isolated molecules, 298.15 K, machine-learned potential, ±0.02 eV)**

N#Cc1c[nH]c(N)n1

ion formed: atom | deprotonation enthalpy (eV)
N#Cc1c[n-]c(N)n1: N | 14.342
N#Cc1c[nH]c([NH-])n1: N | 15.103

N#Cc1c[nH]c(S)n1

N#Cc1c[nH]c([S-])n1: S | 13.962
N#Cc1c[n-]c(S)n1: N | 14.056

N#Cc1nc(-c2ccccc2)c[nH]1

N#Cc1nc(-c2ccccc2)c[n-]1: N | 14.057

N#Cc1nc(Br)c[nH]1

N#Cc1nc(Br)c[n-]1: N | 13.877